**Reaction enthalpies from bond strengths, calculated (isolated molecules, 298.15 K, bond dissociation enthalpies in kJ/mol, from a machine-learned potential, ±2 kJ/mol)**

CC(=O)NCNCN + chloromethane (CCl) → CNCN + CC(=O)NCCl; broken N-C in CC(=O)NCNCN 331.8, C-Cl in chloromethane (CCl) 349.7; formed N-C in CNCN 337.8, C-Cl in CC(=O)NCCl 322.6; ΔH 681.5 - 660.4 = 21.1 kJ/mol

CN=CCC(=O)O + hydrogen chloride (Cl) → CN=CCCl + formic acid (O=CO); broken C-C in CN=CCC(=O)O 338.2, Cl-H in hydrogen chloride (Cl) 431.1; formed C-Cl in CN=CCCl 301.5, C-H in formic acid (O=CO) 411.6; ΔH 769.3 - 713.1 = 56.2 kJ/mol

Cc1nncn1C(F)F + chlorine (ClCl) → FC(F)n1cnnc1CCl + hydrogen chloride (Cl); broken C-H in Cc1nncn1C(F)F 387.4, Cl-Cl in chlorine (ClCl) 242.0; formed C-Cl in FC(F)n1cnnc1CCl 301.0, H-Cl in hydrogen chloride (Cl) 431.1; ΔH 629.4 - 732.1 = -102.7 kJ/mol

C=C(C)C1CCC1SC + water (O) → CSC1CCC1O + propene (C=CC); broken C-C in C=C(C)C1CCC1SC 416.9, O-H in water (O) 496.4; formed C-O in CSC1CCC1O 412.3, C-H in propene (C=CC) 450.4; ΔH 913.3 - 862.7 = 50.6 kJ/mol